Computed isomers of C7H11NS (gas phase, 298.15 K, from a machine-learned potential, ±0.8 kJ/mol)

isomer: relative enthalpy (kJ/mol)
N#C[C@H]1CC[C@@H](S)CC1: 0
N#C[C@H]1CC[C@H](S)CC1: 1